Conformers, computed (isolated molecules, atoms numbered as in the SMILES, hydrogens last, ±0.4 kJ/mol)

CC(=O)OCC=C=CC(=O)O

| conformer | shape | energy above the lowest (kJ/mol) |
| --- | --- | --- |
| 1 | C1-C2-O4-C5 179°; C2-O4-C5-C6 -75°; O4-C5-C6-C7 -112°; C7-C8-C9-O10 179°; C8-C9-O11-H19 180° | 0.0 |
| 2 | C1-C2-O4-C5 178°; C2-O4-C5-C6 -74°; O4-C5-C6-C7 -112°; C7-C8-C9-O10 -1°; C8-C9-O11-H19 180° | 1.7 |
| 3 | C1-C2-O4-C5 -175°; C2-O4-C5-C6 83°; O4-C5-C6-C7 -5°; C7-C8-C9-O10 -176°; C8-C9-O11-H19 -180° | 1.7 |
| 4 | C1-C2-O4-C5 179°; C2-O4-C5-C6 176°; O4-C5-C6-C7 124°; C7-C8-C9-O10 179°; C8-C9-O11-H19 -180° | 2.7 |
| 5 | C1-C2-O4-C5 180°; C2-O4-C5-C6 180°; O4-C5-C6-C7 123°; C7-C8-C9-O10 -2°; C8-C9-O11-H19 180° | 4.3 |

CC(=O)OCC=C=CC(C)(C)C

| conformer | shape | energy above the lowest (kJ/mol) |
| --- | --- | --- |
| 1 | C1-C2-O4-C5 176°; C2-O4-C5-C6 -84°; O4-C5-C6-C7 13°; C7-C8-C9-C10 -117° | 0.0 |
| 2 | C1-C2-O4-C5 179°; C2-O4-C5-C6 -76°; O4-C5-C6-C7 -108°; C7-C8-C9-C10 -1° | 1.6 |
| 3 | C1-C2-O4-C5 -178°; C2-O4-C5-C6 78°; O4-C5-C6-C7 114°; C7-C8-C9-C10 1° | 2.3 |
| 4 | C1-C2-O4-C5 180°; C2-O4-C5-C6 -76°; O4-C5-C6-C7 -110°; C7-C8-C9-C10 5° | 2.4 |
| 5 | C1-C2-O4-C5 -175°; C2-O4-C5-C6 83°; O4-C5-C6-C7 -6°; C7-C8-C9-C10 1° | 3.4 |

CC(=O)OCC=C=CC1CCC1

| conformer | shape | energy above the lowest (kJ/mol) |
| --- | --- | --- |
| 1 | C1-C2-O4-C5 -179°; C2-O4-C5-C6 77°; O4-C5-C6-C7 111°; C7-C8-C9-C10 -108° | 0.0 |
| 2 | C1-C2-O4-C5 -178°; C2-O4-C5-C6 -77°; O4-C5-C6-C7 -112°; C7-C8-C9-C10 129° | 0.5 |
| 3 | C1-C2-O4-C5 179°; C2-O4-C5-C6 180°; O4-C5-C6-C7 -121°; C7-C8-C9-C10 -130° | 2.4 |
| 4 | C1-C2-O4-C5 180°; C2-O4-C5-C6 -176°; O4-C5-C6-C7 -124°; C7-C8-C9-C10 -132° | 7.2 |

CC(=O)OCC=C=CCCO

| conformer | shape | energy above the lowest (kJ/mol) |
| --- | --- | --- |
| 1 | C1-C2-O4-C5 177°; C2-O4-C5-C6 -75°; O4-C5-C6-C7 -78°; C7-C8-C9-C10 -3°; C8-C9-C10-O11 -71° | 0.0 |
| 2 | C1-C2-O4-C5 179°; C2-O4-C5-C6 -174°; O4-C5-C6-C7 -15°; C7-C8-C9-C10 -18°; C8-C9-C10-O11 -65° | 0.9 |
| 3 | C1-C2-O4-C5 175°; C2-O4-C5-C6 -83°; O4-C5-C6-C7 7°; C7-C8-C9-C10 -105°; C8-C9-C10-O11 64° | 10.0 |
| 4 | C1-C2-O4-C5 179°; C2-O4-C5-C6 -77°; O4-C5-C6-C7 -112°; C7-C8-C9-C10 -119°; C8-C9-C10-O11 -62° | 11.0 |
| 5 | C1-C2-O4-C5 180°; C2-O4-C5-C6 77°; O4-C5-C6-C7 111°; C7-C8-C9-C10 -113°; C8-C9-C10-O11 -175° | 12.7 |

CC(=O)OCC=C=CCN

| conformer | shape | energy above the lowest (kJ/mol) |
| --- | --- | --- |
| 1 | C1-C2-O4-C5 173°; C2-O4-C5-C6 -82°; O4-C5-C6-C7 18°; C7-C8-C9-N10 -105°; C8-C9-N10-H20 -165° | 0.0 |
| 2 | C1-C2-O4-C5 -177°; C2-O4-C5-C6 81°; O4-C5-C6-C7 -107°; C7-C8-C9-N10 -106°; C8-C9-N10-H20 -173° | 0.8 |
| 3 | C1-C2-O4-C5 -178°; C2-O4-C5-C6 76°; O4-C5-C6-C7 106°; C7-C8-C9-N10 1°; C8-C9-N10-H20 -60° | 2.7 |
| 4 | C1-C2-O4-C5 180°; C2-O4-C5-C6 -179°; O4-C5-C6-C7 -121°; C7-C8-C9-N10 -117°; C8-C9-N10-H20 56° | 7.6 |
| 5 | C1-C2-O4-C5 -178°; C2-O4-C5-C6 178°; O4-C5-C6-C7 122°; C7-C8-C9-N10 -124°; C8-C9-N10-H20 -175° | 7.9 |

CC(=O)OCC=C=CS

| conformer | shape | energy above the lowest (kJ/mol) |
| --- | --- | --- |
| 1 | C1-C2-O4-C5 173°; C2-O4-C5-C6 -75°; O4-C5-C6-C7 2°; C7-C8-S9-H17 -13° | 0.0 |
| 2 | C1-C2-O4-C5 179°; C2-O4-C5-C6 -76°; O4-C5-C6-C7 -111°; C7-C8-S9-H17 -1° | 5.5 |
| 3 | C1-C2-O4-C5 180°; C2-O4-C5-C6 -178°; O4-C5-C6-C7 -123°; C7-C8-S9-H17 0° | 7.5 |
| 4 | C1-C2-O4-C5 180°; C2-O4-C5-C6 -176°; O4-C5-C6-C7 -123°; C7-C8-S9-H17 1° | 7.8 |
| 5 | C1-C2-O4-C5 -180°; C2-O4-C5-C6 -178°; O4-C5-C6-C7 -123°; C7-C8-S9-H17 -148° | 9.7 |